**Enthalpies of isomers (computed, isolated molecules, 298.15 K)**

**C12H21N3O2 (±3 kJ/mol)**

{"isomer": "CC[C@@]1(CCO)C[C@@H](COC)Cc2[nH]nnc21", "enthalpy_above_the_lowest_of_these_kj_per_mol": 52}
{"isomer": "O=C(CC1NCCN1)[C@@H]1CC[C@@H]2CNCO[C@H]21", "enthalpy_above_the_lowest_of_these_kj_per_mol": 17}
{"isomer": "C=C[C@@H]1N[C@@H](CCO)[C@H](C(=O)N2CCCC2)N1", "enthalpy_above_the_lowest_of_these_kj_per_mol": 0}

**C6H10O3S (±0.8 kJ/mol)**

{"isomer": "C=CC[C@@H]1O[C@@H]1S(C)(=O)=O", "enthalpy_above_the_lowest_of_these_kj_per_mol": 9}
{"isomer": "C=CC[C@@H]1O[C@H]1S(C)(=O)=O", "enthalpy_above_the_lowest_of_these_kj_per_mol": 0}

**C14H14FN5OS (±1.3 kJ/mol)**

{"isomer": "Cc1cccc(C(=O)C[C@@H](F)[C@@](N)(CC#N)c2nnsn2)c1", "enthalpy_above_the_lowest_of_these_kj_per_mol": 3}
{"isomer": "Cc1cccc(C(=O)C[C@@H](F)[C@](N)(CC#N)c2nnsn2)c1", "enthalpy_above_the_lowest_of_these_kj_per_mol": 0}

**C7H9F3O2 (±0.9 kJ/mol)**

{"isomer": "CC(=O)[C@@H]1CC[C@H]1OC(F)(F)F", "enthalpy_above_the_lowest_of_these_kj_per_mol": 0}
{"isomer": "CC(=O)[C@@H]1CC[C@@H]1OC(F)(F)F", "enthalpy_above_the_lowest_of_these_kj_per_mol": 5}